Computed bonds broken and formed (isolated molecules, 298.15 K, bond dissociation enthalpies in kJ/mol, machine-learned potential, ±3 kJ/mol):

COC(=O)CNC(=O)COP(=O)(OC)OC + Cl -> COC(=O)CNC(=O)CCl + COP(=O)(O)OC; broken C-O in COC(=O)CNC(=O)COP(=O)(OC)OC 372.5, Cl-H in Cl 431.1; formed C-Cl in COC(=O)CNC(=O)CCl 338.6, O-H in COP(=O)(O)OC 475.8; ΔH 803.6 - 814.4 = -10.8 kJ/mol